**Conformers (calculated, gas phase, atoms numbered as in the SMILES, hydrogens last, from a machine-learned potential, ±0.1 kcal/mol)**

CN(/C=C\F)CCCl

conformer	shape	energy above the lowest (kcal/mol)
1	C1-N2-C3-C4 -165°; C1-N2-C6-C7 84°; N2-C6-C7-Cl8 -72°	0.00
2	C1-N2-C3-C4 157°; C1-N2-C6-C7 -74°; N2-C6-C7-Cl8 176°	0.03
3	C1-N2-C3-C4 -10°; C1-N2-C6-C7 -71°; N2-C6-C7-Cl8 -179°	0.12
4	C1-N2-C3-C4 -168°; C1-N2-C6-C7 -117°; N2-C6-C7-Cl8 178°	0.75
5	C1-N2-C3-C4 5°; C1-N2-C6-C7 84°; N2-C6-C7-Cl8 -70°	1.04

CC(=O)/C=C/COC(F)(F)F

conformer	shape	energy above the lowest (kcal/mol)
1	C1-C2-C4-C5 179°; C4-C5-C6-O7 0°; C5-C6-O7-C8 -179°; C6-O7-C8-F9 60°	0.00
2	C1-C2-C4-C5 0°; C4-C5-C6-O7 0°; C5-C6-O7-C8 180°; C6-O7-C8-F9 -60°	0.57
3	C1-C2-C4-C5 -2°; C4-C5-C6-O7 -130°; C5-C6-O7-C8 -175°; C6-O7-C8-F9 -60°	0.70
4	C1-C2-C4-C5 -177°; C4-C5-C6-O7 -131°; C5-C6-O7-C8 -177°; C6-O7-C8-F9 60°	1.29
5	C1-C2-C4-C5 -3°; C4-C5-C6-O7 -130°; C5-C6-O7-C8 95°; C6-O7-C8-F9 64°	1.33

C=C(C)COC(C)=S

conformer	shape	energy above the lowest (kcal/mol)
1	C1-C2-C4-O5 124°; C2-C4-O5-C6 178°; C4-O5-C6-C7 -180°	0.00
2	C1-C2-C4-O5 -2°; C2-C4-O5-C6 177°; C4-O5-C6-C7 179°	0.35
3	C1-C2-C4-O5 -9°; C2-C4-O5-C6 -86°; C4-O5-C6-C7 178°	0.67
4	C1-C2-C4-O5 125°; C2-C4-O5-C6 -87°; C4-O5-C6-C7 177°	0.93
5	C1-C2-C4-O5 -2°; C2-C4-O5-C6 -82°; C4-O5-C6-C7 -7°	7.00